## Conformers (computed, gas phase, atoms numbered as in the SMILES, hydrogens last, ±0.4 kJ/mol)

### O=S(=O)(c1cc[nH]c1)c1ccccc1C[C@@H]1CCCC[C@H]2CC[C@@H]21

| conformer | shape | energy above the lowest (kJ/mol) |
| --- | --- | --- |
| 1 | O1-S2-C4-C5 45°; O1-S2-C9-C10 -7°; C13-C14-C15-C16 91°; C14-C15-C16-C17 -65° | 0.00 |
| 2 | O1-S2-C4-C5 -2°; O1-S2-C9-C10 126°; C13-C14-C15-C16 86°; C14-C15-C16-C17 -59° | 4.03 |
| 3 | O1-S2-C4-C5 -147°; O1-S2-C9-C10 1°; C13-C14-C15-C16 31°; C14-C15-C16-C17 -168° | 4.27 |
| 4 | O1-S2-C4-C5 -19°; O1-S2-C9-C10 -145°; C13-C14-C15-C16 93°; C14-C15-C16-C17 -66° | 7.43 |
| 5 | O1-S2-C4-C5 48°; O1-S2-C9-C10 2°; C13-C14-C15-C16 44°; C14-C15-C16-C17 -161° | 9.79 |

### O=S(=O)(c1cc[nH]n1)c1cccc2nnncc12

| conformer | shape | energy above the lowest (kJ/mol) |
| --- | --- | --- |
| 1 | O1-S2-C4-C5 -142°; O1-S2-C9-C10 138° | 0.00 |
| 2 | O1-S2-C4-C5 -10°; O1-S2-C9-C10 138° | 2.38 |
| 3 | O1-S2-C4-C5 141°; O1-S2-C9-C10 120° | 16.13 |